## Conformers, computed (isolated molecules, atoms numbered as in the SMILES, hydrogens last, machine-learned potential, ±0.1 kcal/mol)

### FC(F)(F)Oc1[nH]cc2cnccc12

conformer: shape | relative energy (kcal/mol)
1: F1-C2-O5-C6 178°; C2-O5-C6-N7 -97° | 0.00
2: F1-C2-O5-C6 -180°; C2-O5-C6-N7 180° | 2.51

### FC(F)(F)Oc1[nH]nc2ccccc12

1: F1-C2-O5-C6 180°; C2-O5-C6-N7 -101° | 0.00
2: F1-C2-O5-C6 -61°; C2-O5-C6-N7 180° | 1.53

### FC(F)(F)Oc1c[nH]cc1Oc1ccc[nH]1

1: F1-C2-O5-C6 177°; C2-O5-C6-C7 92°; C9-C10-O11-C12 115°; C10-O11-C12-C13 -18° | 0.00
2: F1-C2-O5-C6 56°; C2-O5-C6-C7 88°; C9-C10-O11-C12 13°; C10-O11-C12-C13 45° | 0.10
3: F1-C2-O5-C6 -176°; C2-O5-C6-C7 -53°; C9-C10-O11-C12 108°; C10-O11-C12-C13 -16° | 0.31
4: F1-C2-O5-C6 55°; C2-O5-C6-C7 69°; C9-C10-O11-C12 -122°; C10-O11-C12-C13 -132° | 1.25
5: F1-C2-O5-C6 61°; C2-O5-C6-C7 -2°; C9-C10-O11-C12 33°; C10-O11-C12-C13 26° | 1.54

### FC(F)(F)Oc1c[nH]nn1

1: F1-C2-O5-C6 179°; C2-O5-C6-C7 2° | 0.00
2: F1-C2-O5-C6 62°; C2-O5-C6-C7 180° | 0.47